Bond lengths and angles (computed, gas phase, atoms numbered as in the SMILES, hydrogens last)

**Nc1coc(O)n1**

| bond | length (Å) |
| --- | --- |
| N1-C2 | 1.387 |
| C2:C3 | 1.351 |
| C3:O4 | 1.397 |
| O4:C5 | 1.324 |
| C5-O6 | 1.327 |
| C5:N7 | 1.291 |
| N7:C2 | 1.393 |

| angle | value (degrees) |
| --- | --- |
| N1-C2-C3 | 131.2 |
| N1-C2-N7 | 119.1 |
| C3-C2-N7 | 109.6 |
| C2-C3-O4 | 107.1 |
| C3-O4-C5 | 103.4 |
| O4-C5-O6 | 115.2 |
| O4-C5-N7 | 117.0 |
| O6-C5-N7 | 127.8 |
| C5-N7-C2 | 103.0 |

**Nc1coc(S)n1**

| bond | length (Å) |
| --- | --- |
| N1-C2 | 1.387 |
| C2:C3 | 1.353 |
| C3:O4 | 1.388 |
| O4:C5 | 1.338 |
| C5-S6 | 1.741 |
| C5:N7 | 1.294 |
| N7:C2 | 1.389 |

| angle | value (degrees) |
| --- | --- |
| N1-C2-C3 | 131.2 |
| N1-C2-N7 | 119.3 |
| C3-C2-N7 | 109.5 |
| C2-C3-O4 | 107.2 |
| C3-O4-C5 | 104.0 |
| O4-C5-S6 | 116.0 |
| O4-C5-N7 | 115.6 |
| S6-C5-N7 | 128.5 |
| C5-N7-C2 | 103.8 |

**Nc1cocn1**

| bond | length (Å) |
| --- | --- |
| N1-C2 | 1.388 |
| C2:C3 | 1.355 |
| C3:O4 | 1.379 |
| O4:C5 | 1.339 |
| C5:N6 | 1.292 |
| N6:C2 | 1.386 |

| angle | value (degrees) |
| --- | --- |
| N1-C2-C3 | 131.2 |
| N1-C2-N6 | 119.7 |
| C3-C2-N6 | 109.1 |
| C2-C3-O4 | 107.4 |
| C3-O4-C5 | 104.1 |
| O4-C5-N6 | 115.3 |
| C5-N6-C2 | 104.1 |

**Nc1nc(-c2ccccc2)co1**

| bond | length (Å) |
| --- | --- |
| N1-C2 | 1.368 |
| C2:N3 | 1.290 |
| N3:C4 | 1.401 |
| C4-C5 | 1.462 |
| C5:C6 | 1.398 |
| C6:C7 | 1.387 |
| C7:C8 | 1.393 |
| C8:C9 | 1.390 |
| C9:C10 | 1.390 |
| C4:C11 | 1.352 |
| C11:O12 | 1.382 |
| O12:C2 | 1.346 |
| C10:C5 | 1.395 |

| angle | value (degrees) |
| --- | --- |
| N1-C2-N3 | 128.0 |
| N1-C2-O12 | 116.3 |
| N3-C2-O12 | 115.6 |
| C2-N3-C4 | 103.9 |
| N3-C4-C5 | 121.5 |
| N3-C4-C11 | 108.7 |
| C5-C4-C11 | 129.7 |
| C4-C5-C6 | 121.1 |
| C4-C5-C10 | 119.8 |
| C6-C5-C10 | 119.1 |
| C5-C6-C7 | 120.5 |
| C6-C7-C8 | 120.2 |
| C7-C8-C9 | 119.6 |
| C8-C9-C10 | 120.3 |

**Nc1nc(Br)co1**

| bond | length (Å) |
| --- | --- |
| N1-C2 | 1.364 |
| C2:N3 | 1.295 |
| N3:C4 | 1.386 |
| C4-Br5 | 1.857 |
| C4:C6 | 1.345 |
| C6:O7 | 1.384 |
| O7:C2 | 1.346 |

| angle | value (degrees) |
| --- | --- |
| N1-C2-N3 | 127.6 |
| N1-C2-O7 | 116.6 |
| N3-C2-O7 | 115.7 |
| C2-N3-C4 | 102.7 |
| N3-C4-Br5 | 121.7 |
| N3-C4-C6 | 110.9 |
| Br5-C4-C6 | 127.4 |
| C4-C6-O7 | 106.7 |
| C6-O7-C2 | 104.0 |

**Nc1nc(C2CC2)co1**

| bond | length (Å) |
| --- | --- |
| N1-C2 | 1.370 |
| C2:N3 | 1.292 |
| N3:C4 | 1.400 |
| C4-C5 | 1.467 |
| C5-C6 | 1.508 |
| C6-C7 | 1.498 |
| C4:C8 | 1.348 |
| C8:O9 | 1.388 |
| O9:C2 | 1.343 |
| C7-C5 | 1.507 |

| angle | value (degrees) |
| --- | --- |
| N1-C2-N3 | 127.7 |
| N1-C2-O9 | 116.4 |
| N3-C2-O9 | 115.8 |
| C2-N3-C4 | 103.7 |
| N3-C4-C5 | 121.3 |
| N3-C4-C8 | 109.0 |
| C5-C4-C8 | 129.7 |
| C4-C5-C6 | 118.7 |
| C4-C5-C7 | 118.8 |
| C6-C5-C7 | 59.6 |
| C5-C6-C7 | 60.2 |
| C6-C7-C5 | 60.2 |
| C4-C8-O9 | 108.0 |
| C8-O9-C2 | 103.5 |